Computed proton affinities (gas phase, 298.15 K, ±0.02 eV)

C[Si](C)(C)CN=C=N:

| ion formed | atom | proton affinity (eV) |
| --- | --- | --- |
| C[Si](C)(C)CN=C=[NH2+] | N | 9.436 |
| C[Si](C)(C)C[NH+]=C=N | N | 9.024 |

C=Cc1ccc(N)o1:

| ion formed | atom | proton affinity (eV) |
| --- | --- | --- |
| C=Cc1ccc([NH3+])o1 | N | 8.822 |

C=CCCC(OC)OC:

| ion formed | atom | proton affinity (eV) |
| --- | --- | --- |
| C=CCCC(OC)[OH+]C | O | 8.946 |

CCC(=O)C(O)S:

| ion formed | atom | proton affinity (eV) |
| --- | --- | --- |
| CCC(=[OH+])C(O)S | O | 8.556 |
| CCC(=O)C(O)[SH2+] | S | 7.983 |

NC(Br)CCF:

| ion formed | atom | proton affinity (eV) |
| --- | --- | --- |
| [NH3+]C(Br)CCF | N | 9.054 |